**Geometry and vibrations of OC[C@@H](O)[C@H](O)F, C3H7FO3 (computed, isolated molecules, Å, at the energy minimum)**

14
C3H7FO3
O 1.65 1.73 -0.37
C 0.43 1.26 0.15
C 0.06 -0.07 -0.47
O 1.07 -0.99 -0.07
C -1.29 -0.58 0.02
O -1.28 -0.90 1.35
F -1.56 -1.72 -0.73
H 2.30 1.04 -0.22
H 0.46 1.16 1.24
H -0.33 2.01 -0.10
H 0.03 0.03 -1.55
H 0.99 -1.77 -0.62
H -2.10 0.12 -0.16
H -0.43 -1.32 1.53

Harmonic vibrations (cm^-1): 93, 118, 177, 266, 312, 368, 384, 413, 524, 529, 593, 770, 884, 950, 994, 1076, 1089, 1127, 1178, 1205, 1283, 1323, 1333, 1378, 1398, 1419, 1455, 1474, 1509, 3036, 3067, 3110, 3120, 3762, 3826, 3836
Zero-point energy: 295.4 kJ/mol
Entropy at 298.15 K (vibrations below 60 cm^-1 counted as 60): 357.7 J/(mol K)
Rotational constants (GHz): 4.916, 1.598, 1.496